Calculated isomers (gas phase, 298.15 K)

**C5H9NO4S (±0.02 eV)**

isomer	enthalpy above the lowest of these (eV)
C[S@](=O)CNC(=O)CC(=O)O	0.000
CS(=O)(=O)CC(=O)CC(N)=O	0.018
CS(=O)(=O)CC(=O)NCC=O	0.376
CS(=O)(=O)CNC(=O)CC=O	0.460
CS(=O)(=O)C/C=N/CC(=O)O	0.582
COCC(=O)/N=C\S(C)(=O)=O	2.050
O=C(C[N+](=O)[O-])SCCCO	3.095
CS(=O)(=O)C/C=C/C[N+](=O)[O-]	3.750

**C6H8F3N (±0.009 eV)**

isomer	enthalpy above the lowest of these (eV)
C=C[C@H](N/C=C\F)C(F)F	0.000
C=C[C@H](N/C=C/F)C(F)F	0.130

**C9H7ClO2 (±0.02 eV)**

isomer	enthalpy above the lowest of these (eV)
CC(=O)c1cccc(C=O)c1Cl	0.000
OCc1cc2ccc(Cl)cc2o1	0.036
OCc1ccc2cc(Cl)oc2c1	0.209
COc1cc2ccc(Cl)cc2o1	0.296
COc1ccc2cc(Cl)oc2c1	0.490